Computed molecules in contact (gas phase, best geometry found, against the relaxed molecules far apart, machine-learned potential, ±0.4 kJ/mol)

| pair | energy gained on contact (kJ/mol) | closest contact |
| --- | --- | --- |
| CC(=O)OCP with ethylene oxide (C1CO1) | 19 | H···H 2.48 Å |
| C=NN with dimethylamine (CNC) | 28 | H···N 2.13 Å |
| NCC1=CCC1 with hydrogen cyanide (C#N) | 30 | N···H 2.07 Å |